Tautomers (computed, gas phase, 298.15 K, machine-learned potential, ±0.02 eV)

| tautomer A | tautomer B | ΔH (A to B) (eV) | ΔG (A to B) (eV) | B at equilibrium (%) |
| --- | --- | --- | --- | --- |
| COCNC(=O)OC=C(O)O | COCNC(=O)OCC(=O)O | -1.149 | -1.151 | >99 |
| COCN=C(O)OCC(=O)O | COCNC(=O)OCC(=O)O | -0.894 | -0.898 | >99 |
| COCN=C(O)OC=C(O)O | COCNC(=O)OCC(=O)O | -1.813 | -1.846 | >99 |
| COCN=C(O)OCC(C)(C)C | COCNC(=O)OCC(C)(C)C | -0.703 | -0.718 | >99 |
| COCN=C(O)OC=C(C)O | COCNC(=O)OCC(C)=O | -1.201 | -1.220 | >99 |
| C=C(O)COC(O)=NCOC | COCNC(=O)OCC(C)=O | -1.286 | -1.318 | >99 |
| COCN=C(O)OCC(C)=O | COCNC(=O)OCC(C)=O | -0.885 | -0.865 | >99 |
| COCNC(=O)OC=C(C)O | COCNC(=O)OCC(C)=O | -0.434 | -0.427 | >99 |
| COCN=C(O)OCC(C)C | COCNC(=O)OCC(C)C | -0.783 | -0.805 | >99 |
| COCN=C(O)OCC(=N)O | COCNC(=O)OCC(N)=O | -1.264 | -1.274 | >99 |
| COCNC(=O)OC=C(N)O | COCNC(=O)OCC(N)=O | -1.087 | -1.052 | >99 |
| COCN=C(O)OCC(N)=O | COCNC(=O)OCC(N)=O | -0.734 | -0.724 | >99 |
| COCNC(=O)OCC(=N)O | COCNC(=O)OCC(N)=O | -0.516 | -0.496 | >99 |
| COCN=C(O)OCC=O | COCNC(=O)OCC=O | -0.791 | -0.798 | >99 |
| COCN=C(O)OC=CO | COCNC(=O)OCC=O | -1.094 | -1.100 | >99 |
| COCNC(=O)OC=CO | COCNC(=O)OCC=O | -0.365 | -0.380 | >99 |
| COCN=C(O)OCCl | COCNC(=O)OCCl | -0.830 | -0.824 | >99 |
| COCN=C(O)OCF | COCNC(=O)OCF | -0.790 | -0.818 | >99 |